## Vibrations of C=Cn1cc2cnnc(Br)c2c1, C8H6BrN3 (calculated, gas phase, harmonic)

Vibrational wavenumbers, cm⁻¹: 34, 110, 125, 128, 240, 245, 279, 311, 397, 500, 553, 565, 577, 598, 619, 683, 714, 728, 770, 784, 875, 903, 930, 953, 981, 983, 1010, 1071, 1184, 1233, 1263, 1315, 1331, 1368, 1411, 1450, 1464, 1490, 1514, 1566, 1649, 1706, 3178, 3181, 3214, 3271, 3276, 3293
Zero-point energy: 80.1 kcal/mol
Entropy at 298.15 K (vibrations below 60 cm^-1 counted as 60): 421.7 J/(mol K)
Rotational constants (GHz): 1.034, 0.493, 0.334